Calculated geometry (isolated molecules, Å, at the energy minimum)

25
C7H15NO2
C 0.910 2.855 -1.487
H 0.278 3.156 -2.327
H -1.350 1.600 -1.578
H 1.848 0.226 1.368
H -2.719 -0.340 -1.243
C -0.686 1.313 -0.753
C -0.877 -0.167 -0.450
C 1.327 -0.638 0.963
C 1.159 -1.886 1.857
H 1.769 -0.905 0.004
H -0.618 0.056 1.656
H 1.954 2.923 -1.778
O -0.354 -0.921 -1.543
C -0.211 -0.567 0.858
H -0.946 1.908 0.127
N -2.290 -0.403 -0.328
H 1.121 -1.615 2.912
H -2.450 -1.343 0.010
H 0.450 -0.471 -1.825
C -0.260 -2.056 1.271
H 0.725 3.530 -0.647
H -0.245 -2.691 0.386
H -1.056 -2.374 1.943
O 0.661 1.516 -1.122
H 1.862 -2.705 1.724
SMILES: COC[C@@](N)(O)C1CCC1

28
C13H13FO
H 0.381 1.544 -0.416
O 0.802 1.247 2.859
C 0.051 1.734 0.606
C -1.536 -0.670 -3.202
H 3.612 -0.421 2.869
C -1.874 -0.341 -1.895
F -0.049 -1.729 -4.681
C 0.430 -1.819 -2.383
H -0.781 -0.848 1.289
H 2.645 0.212 0.373
H 0.701 -1.787 -0.258
C 1.054 1.134 1.522
C -1.357 1.174 0.818
C 2.209 0.449 1.327
H -2.775 0.231 -1.713
C 0.073 -1.475 -1.082
H -2.042 1.686 0.140
H 0.030 2.817 0.744
H 1.317 -2.396 -2.596
C -1.078 -0.734 -0.818
C -0.384 -1.405 -3.419
H 1.767 0.630 4.584
C 2.713 0.117 2.628
C -1.443 -0.336 0.588
H -2.459 -0.669 0.811
H -1.683 1.400 1.834
C 1.822 0.624 3.512
H -2.147 -0.372 -4.041
SMILES: Fc1ccc(CCCc2ccco2)cc1

28
C12H11NO3S
C 2.657 1.190 -1.148
S 1.926 -0.266 -1.832
O 2.323 -1.380 -1.018
H -3.594 0.794 -1.421
H 3.733 1.043 -1.217
C 0.215 -0.388 0.851
H 2.352 1.297 -0.110
C -0.514 0.332 -2.767
H 0.008 0.359 -3.712
N 1.384 -1.462 3.233
H 2.347 2.047 -1.739
C -0.463 -0.420 2.046
C -1.895 0.606 -2.697
C -2.536 0.577 -1.487
C 0.209 -0.782 3.335
H -2.329 -0.112 3.061
C -1.837 0.257 -0.297
H 1.264 -0.634 0.812
H -3.561 0.463 0.979
H 1.781 -1.793 4.094
O 2.209 -0.276 -3.236
H 1.628 -1.945 2.388
C -1.836 -0.094 2.101
C 0.189 0.021 -1.629
C -2.506 0.226 0.952
O -0.267 -0.460 4.408
C -0.449 -0.042 -0.353
H -2.437 0.843 -3.600
SMILES: CS(=O)(=O)c1cccc2ccc(C(N)=O)cc12